Calculated forces (kJ/mol/Å, ±0.9) and positions (Å), distorted molecules. Atoms in the order of the SMILES, hydrogens last

**C=C(C)[C@@H]1CCC=C[C@@H]1[C@@H]1CO1**

Energy above the relaxed shape: 45.6 kJ/mol

28
forces, positions
C -219.4 -62.7 330.2 2.097 -0.031 -1.512
C -27.3 19.5 -110.1 1.659 0.193 -0.227
C 23.0 -5.5 67.7 2.296 1.265 0.626
C -19.6 175.9 -377.4 0.453 -0.520 0.444
C -76.2 64.4 61.8 0.039 -1.789 -0.293
C -130.0 -111.0 -61.2 -0.934 -2.533 0.586
C 97.6 -84.0 -45.0 -2.049 -1.631 1.089
C 9.6 77.1 -15.9 -1.976 -0.312 1.065
C 52.8 -74.3 72.4 -0.775 0.464 0.553
C -60.8 -22.9 -29.6 -1.101 1.159 -0.734
C -73.4 11.2 -109.4 -0.700 2.526 -1.005
O 52.1 -2.5 -15.8 -2.058 2.229 -0.586
H 157.9 103.5 -90.3 2.904 0.494 -1.869
H -10.2 -37.1 -54.7 1.626 -0.793 -2.085
H -30.6 38.3 -51.1 2.737 0.786 1.534
H 48.0 -71.8 -41.1 1.585 2.049 0.996
H -20.9 -2.3 10.2 3.116 1.757 0.092
H 58.7 -79.3 246.3 0.758 -0.725 1.399
H 110.5 -81.6 -18.5 0.891 -2.374 -0.490
H -1.5 33.9 5.4 -0.428 -1.603 -1.261
H 3.1 4.8 14.2 -0.418 -3.012 1.419
H 42.7 87.3 66.9 -1.397 -3.389 -0.003
H -44.8 -28.2 28.8 -2.940 -2.098 1.442
H 5.1 26.8 -6.3 -2.836 0.241 1.417
H -12.6 -8.4 -32.5 -0.525 1.225 1.311
H 18.9 16.7 34.3 -1.331 0.517 -1.594
H 40.2 40.7 34.9 -0.130 3.039 -0.269
H 7.2 -28.3 85.7 -0.629 2.883 -2.054

Bond to hydrogen, length, relaxed length, force on H away from its neighbour:
C1–H13 1.027 1.082 208.4
C1–H14 1.063 1.080 60.6
C3–H15 1.117 1.092 -70.0
C3–H16 1.121 1.091 -94.2
C3–H17 1.095 1.088 -21.7
C4–H18 1.023 1.097 263.3
C5–H19 1.052 1.090 138.3
C5–H20 1.091 1.092 1.6
C6–H21 1.091 1.095 10.2
C6–H22 1.138 1.091 -117.7
C7–H23 1.066 1.084 59.3
C8–H24 1.081 1.083 7.6
C9–H25 1.103 1.095 -31.0
C10–H26 1.098 1.085 -40.6
C11–H27 1.063 1.083 65.4
C11–H28 1.110 1.082 -89.6

**FN1CC1**

Energy above the relaxed shape: 63.7 kJ/mol

8
forces, positions
F 87.1 60.2 -24.0 0.022 -1.632 0.924
N -261.6 -87.6 31.8 0.795 -0.646 0.106
C 143.8 101.5 469.6 -0.307 -0.113 -0.811
C 51.9 -229.4 -368.6 0.208 0.659 0.453
H 99.2 90.4 -335.6 0.161 0.152 -1.650
H -16.6 -56.4 4.1 -1.310 -0.463 -0.757
H 116.9 142.4 -47.8 0.913 1.414 0.435
H -220.6 -21.0 270.6 -0.416 0.693 1.231

Bond to hydrogen, length, relaxed length, force on H away from its neighbour:
C3–H5 0.997 1.078 353.2
C3–H6 1.064 1.077 34.4
C4–H7 1.033 1.080 184.7
C4–H8 0.998 1.078 348.2

**CC(=O)N1C[C@@H]1c1ccc(C)cc1**

Energy above the relaxed shape: 288.1 kJ/mol

26
forces, positions
C -18.5 -230.6 161.9 -2.806 0.739 2.437
C -44.8 470.9 263.2 -1.892 1.849 2.249
O -16.0 -296.2 -144.5 -1.928 2.918 2.942
N 215.3 -20.4 -112.5 -1.068 1.770 1.187
C -124.2 -155.8 37.3 0.262 2.418 1.259
C -46.5 -83.8 -172.4 0.143 0.943 1.347
C 202.3 -115.4 15.1 0.450 0.052 0.183
C -533.9 311.2 -1477.0 1.391 -1.026 0.408
C -161.2 339.5 696.7 1.792 -1.788 -0.881
C -67.9 -141.7 -603.0 1.244 -1.489 -2.022
C -556.1 174.2 43.0 1.643 -2.419 -3.269
C -35.3 166.7 260.1 0.303 -0.493 -2.260
C 171.0 -316.7 -124.6 -0.028 0.331 -1.120
H -11.3 75.6 24.3 -2.360 -0.253 2.185
H -95.4 45.0 -120.0 -3.670 0.797 1.844
H 61.7 9.5 -33.6 -3.229 0.706 3.458
H 18.3 93.0 170.8 0.476 2.912 2.139
H 24.9 38.0 -152.2 0.649 2.885 0.413
H -4.3 40.2 66.5 0.294 0.399 2.261
H 435.8 -288.6 1040.4 1.727 -1.255 1.199
H 203.6 -240.7 12.9 2.357 -2.604 -0.712
H 26.5 -8.3 21.4 1.613 -1.850 -4.201
H 392.1 -176.6 53.3 2.507 -2.860 -3.089
H 94.8 110.3 18.6 0.856 -3.247 -3.378
H 41.1 -6.3 52.4 -0.172 -0.323 -3.235
H -172.0 207.1 1.5 -0.661 1.101 -1.322

Bond to hydrogen, length, relaxed length, force on H away from its neighbour:
C1–H14 1.116 1.088 -77.2
C1–H15 1.050 1.089 148.8
C1–H16 1.106 1.085 -54.9
C5–H17 1.032 1.082 194.0
C5–H18 1.041 1.080 150.0
C6–H19 1.074 1.086 35.6
C8–H20 0.889 1.083 1164.3
C9–H21 1.007 1.082 311.5
C11–H22 1.092 1.088 -23.3
C11–H23 0.987 1.089 432.0
C11–H24 1.148 1.091 -146.4
C12–H25 1.098 1.082 -65.3
C13–H26 1.017 1.082 263.5

**O=[N+]([O-])c1ccc([C@@H]2N[C@@H]2[C@H]2CO2)cc1**

Energy above the relaxed shape: 95.6 kJ/mol

25
forces, positions
O 117.8 -79.0 75.2 -0.425 -4.563 -1.656
N 1105.6 72.7 763.8 -1.058 -3.583 -2.022
O -1291.3 -38.2 -887.5 -1.943 -3.618 -2.632
C 70.6 37.4 49.3 -0.574 -2.264 -1.601
C 5.6 -11.0 3.1 -1.297 -1.139 -1.967
C 0.6 3.3 -0.3 -0.828 0.103 -1.570
C -1.9 -2.2 -0.9 0.345 0.217 -0.821
C 1.3 0.3 3.8 0.808 1.568 -0.410
N -1.8 -1.2 -1.4 1.935 1.642 0.525
C -1.1 -2.6 0.3 0.612 2.087 0.974
C 0.2 -3.1 -3.1 -0.027 1.255 2.024
C -0.7 2.5 -0.2 -0.406 1.833 3.309
O 0.3 1.1 0.1 -1.390 1.581 2.301
C 3.8 1.7 1.4 1.051 -0.932 -0.470
C -3.1 13.9 -0.4 0.593 -2.185 -0.858
H -4.2 2.8 -2.9 -2.200 -1.248 -2.544
H -0.3 -0.1 0.1 -1.378 0.995 -1.839
H -0.1 1.6 -0.7 0.759 2.318 -1.190
H 1.0 1.2 -0.2 2.524 2.436 0.309
H 0.2 1.4 0.2 0.428 3.150 1.068
H 0.3 1.7 0.2 0.184 0.192 1.974
H 0.2 -1.4 1.7 -0.474 1.198 4.181
H 0.1 -0.2 -0.1 -0.205 2.881 3.496
H -1.5 0.3 -0.5 1.961 -0.831 0.104
H -1.6 -3.1 -1.0 1.124 -3.087 -0.601

Bond to hydrogen, length, relaxed length, force on H away from its neighbour:
C5–H16 1.077 1.077 4.8
C6–H17 1.082 1.082 0.0
C8–H18 1.083 1.083 1.6
N9–H19 1.012 1.012 1.6
C10–H20 1.083 1.083 1.4
C11–H21 1.085 1.085 -1.6
C12–H22 1.081 1.081 2.2
C12–H23 1.083 1.083 -0.2
C14–H24 1.081 1.081 -1.5
C15–H25 1.078 1.078 1.6

**C#CCNC(=O)[C@@H](N)[S@](C)=O**

Energy above the relaxed shape: 734.6 kJ/mol

21
forces, positions
C -129.8 8.6 -114.6 -2.165 3.636 1.788
C -424.0 385.9 109.3 -1.200 2.868 1.632
C 126.7 -117.4 386.2 -0.077 2.044 1.666
N -13.3 -393.6 -423.9 -0.195 1.098 0.681
C -690.5 -251.9 357.9 0.984 0.575 -0.016
O 616.1 198.1 66.2 1.983 0.803 0.506
C -148.4 821.2 -244.2 0.798 -0.835 -0.772
N -1732.0 -1419.1 -1584.0 2.082 -1.229 -1.027
S -139.9 -447.0 74.5 -0.325 -1.841 0.008
C -1136.3 131.7 175.8 -0.328 -2.875 -1.561
O 111.1 72.7 -70.0 -1.730 -1.345 0.178
H 347.8 -197.5 54.6 -3.213 4.263 1.656
H 123.8 91.9 -71.3 0.825 2.573 1.601
H -69.3 27.5 -206.0 0.096 1.637 2.792
H 103.3 139.4 0.0 -1.039 0.458 0.630
H 137.9 -155.7 54.5 0.145 -0.320 -1.629
H 1859.7 1213.9 1070.6 2.674 -0.864 -0.710
H -46.4 -2.4 414.2 2.256 -1.299 -2.171
H 241.5 264.2 -8.1 -1.190 -3.848 -1.367
H 627.6 -271.8 -168.7 0.487 -3.338 -1.685
H 234.4 -98.6 126.6 -1.014 -2.280 -2.340

Bond to hydrogen, length, relaxed length, force on H away from its neighbour:
C1–H12 1.228 1.061 -403.4
C3–H13 1.048 1.088 157.4
C3–H14 1.210 1.093 -210.9
N4–H15 1.060 1.016 -166.3
C7–H16 1.194 1.092 -181.7
N8–H17 0.764 1.015 2464.2
N8–H18 1.159 1.008 -415.6
C10–H19 1.314 1.087 -355.2
C10–H20 0.945 1.085 696.2
C10–H21 1.196 1.090 -265.9

**CO/C=C/C=C\N(C)C**

Energy above the relaxed shape: 102.2 kJ/mol

22
forces, positions
C -112.0 5.7 794.9 -0.612 0.420 3.252
O 46.6 18.9 -161.4 0.421 1.319 3.273
C 93.3 74.6 -43.4 0.830 1.482 1.995
C 5.4 4.9 -3.4 0.333 0.897 0.893
C 4.8 2.3 -5.3 0.870 1.199 -0.420
C -2.3 -1.5 4.4 0.519 0.568 -1.553
N 3.6 0.3 2.7 -0.375 -0.526 -1.603
C 1.5 1.3 -0.3 0.172 -1.755 -1.040
C -0.9 -0.2 -2.0 -0.888 -0.755 -2.940
H 24.5 -19.2 -315.5 -0.839 0.390 4.532
H -128.6 66.9 -141.9 -1.543 0.751 2.937
H 64.1 -153.6 -111.3 -0.381 -0.583 3.113
H 1.7 -0.3 -9.7 1.656 2.178 1.944
H 2.4 1.0 -7.0 -0.497 0.208 0.946
H -1.4 -1.7 -0.3 1.602 1.994 -0.496
H -0.1 1.0 -0.2 0.930 0.901 -2.502
H -0.8 0.9 0.4 0.980 -2.167 -1.661
H -0.7 -0.2 -1.0 0.569 -1.568 -0.046
H -0.8 -1.1 0.2 -0.620 -2.499 -0.967
H 0.3 0.0 -0.2 -1.658 -1.524 -2.906
H -0.1 0.2 0.2 -0.103 -1.084 -3.637
H -0.6 -0.1 0.3 -1.333 0.159 -3.325

Bond to hydrogen, length, relaxed length, force on H away from its neighbour:
C1–H10 1.300 1.084 -314.4
C1–H11 1.037 1.090 179.9
C1–H12 1.039 1.092 177.5
C3–H13 1.081 1.081 1.6
C4–H14 1.080 1.080 -2.8
C5–H15 1.083 1.083 -2.2
C6–H16 1.086 1.086 0.4
C8–H17 1.099 1.099 -1.2
C8–H18 1.087 1.087 -1.2
C8–H19 1.089 1.089 1.3
C9–H20 1.089 1.089 -0.2
C9–H21 1.100 1.100 -0.3
C9–H22 1.087 1.087 0.1